Relaxed molecules, calculated positions (Å). Atoms in the order of the SMILES, hydrogens last

N#Cc1ccc([C@@H]2C(=O)OC[C@H]2C(N)=O)cc1:

27
N#Cc1ccc([C@@H]2C(=O)OC[C@H]2C(N)=O)cc1
N -0.407 4.950 3.079
C -0.216 4.042 2.385
C 0.016 2.914 1.530
C -0.577 2.862 0.267
C -0.351 1.768 -0.555
C 0.465 0.719 -0.128
C 0.664 -0.511 -0.961
C 0.631 -0.315 -2.469
O 0.993 0.632 -3.101
O 0.114 -1.426 -3.050
C -0.230 -2.398 -2.052
C -0.388 -1.603 -0.756
C -0.101 -2.446 0.472
N -1.161 -2.692 1.277
O 1.012 -2.883 0.691
C 1.058 0.785 1.132
C 0.837 1.872 1.963
H -1.201 3.678 -0.065
H -0.793 1.743 -1.540
H 1.635 -0.962 -0.732
H 0.579 -3.121 -1.962
H -1.141 -2.892 -2.376
H -1.381 -1.153 -0.710
H -2.046 -2.246 1.134
H -1.005 -3.215 2.120
H 1.696 -0.026 1.463
H 1.299 1.925 2.938

Double bonds: C8=O9, C13=O15
Triple bond: N1#C2
Aromatic bonds: C3:C4, C3:C17, C4:C5, C5:C6, C6:C16, C16:C17

Angles: N1–C2–C3 180°, C2–C3–C4 120°, C2–C3–C17 120°, C4–C3–C17 120°, C3–C4–C5 120°, C4–C5–C6 120°, C5–C6–C7 122°, C5–C6–C16 119°, C7–C6–C16 119°, C6–C7–C8 116°, C6–C7–C12 115°, C8–C7–C12 102°, C7–C8–O9 128°, C7–C8–O10 109°, O9–C8–O10 123°, C8–O10–C11 110°, O10–C11–C12 105°, C7–C12–C11 101°, C7–C12–C13 112°, C11–C12–C13 112°, C12–C13–N14 116°, C12–C13–O15 121°, N14–C13–O15 123°, C6–C16–C17 121°, C3–C17–C16 120°

C=C/C=C(\[SiH3])C(=O)Cc1ccccc1:

28
C=C/C=C(\[SiH3])C(=O)Cc1ccccc1
C 2.512 2.675 -0.240
C 1.178 2.713 -0.125
C 0.347 1.591 -0.516
C -0.999 1.508 -0.416
Si -2.192 2.792 0.259
C -1.709 0.279 -0.843
O -2.919 0.221 -0.678
C -0.969 -0.900 -1.448
C -0.213 -1.684 -0.399
C -0.855 -2.091 0.772
C -0.166 -2.817 1.736
C 1.173 -3.145 1.544
C 1.818 -2.745 0.379
C 1.127 -2.017 -0.584
H 3.013 1.798 -0.630
H 3.129 3.511 0.054
H 0.695 3.595 0.273
H 0.898 0.742 -0.911
H -1.440 4.003 0.645
H -3.169 3.165 -0.776
H -2.876 2.275 1.455
H -0.281 -0.562 -2.222
H -1.728 -1.527 -1.913
H -1.895 -1.838 0.925
H -0.674 -3.125 2.639
H 1.708 -3.707 2.295
H 2.857 -2.998 0.219
H 1.633 -1.710 -1.491

Double bonds: C1=C2, C3=C4, C6=O7
Aromatic bonds: C9:C10, C9:C14, C10:C11, C11:C12, C12:C13, C13:C14

Angles: C1–C2–C3 122°, C2–C3–C4 127°, C3–C4–Si5 128°, C3–C4–C6 120°, Si5–C4–C6 111°, C4–C6–O7 118°, C4–C6–C8 122°, O7–C6–C8 120°, C6–C8–C9 112°, C8–C9–C10 120°, C8–C9–C14 121°, C10–C9–C14 119°, C9–C10–C11 120°, C10–C11–C12 120°, C11–C12–C13 120°, C12–C13–C14 120°, C9–C14–C13 121°

C3=C4 Z: C2 and Si5 on the same side